Calculated vibrations of C[Si](C)(C)[C@@H]1[C@H](NO)[C@H](B(O)O)OCN[C@@H]1C#N, C9H20BN3O4Si (isolated molecules, harmonic)

Vibrational wavenumbers, cm⁻¹: 37, 58, 71, 84, 99, 115, 131, 135, 150, 155, 165, 166, 180, 185, 192, 201, 205, 220, 247, 266, 274, 291, 312, 333, 357, 380, 412, 472, 508, 525, 554, 588, 625, 633, 649, 669, 680, 700, 705, 707, 730, 761, 786, 802, 852, 859, 865, 870, 879, 910, 945, 959, 994, 1014, 1030, 1052, 1062, 1097, 1115, 1131, 1139, 1192, 1202, 1240, 1274, 1285, 1288, 1290, 1296, 1311, 1337, 1349, 1370, 1379, 1394, 1417, 1425, 1448, 1456, 1460, 1463, 1468, 1474, 1479, 1513, 1518, 1535, 2293, 2982, 2986, 3022, 3028, 3031, 3038, 3039, 3052, 3103, 3106, 3108, 3111, 3117, 3119, 3137, 3476, 3565, 3822, 3834, 3861
Zero-point energy: 194.4 kcal/mol
Entropy at 298.15 K (vibrations below 60 cm^-1 counted as 60): 626.4 J/(mol K)
Rotational constants (GHz): 0.548, 0.305, 0.252